**Calculated deprotonation enthalpies of NCNc1ccnnn1 (isolated molecules, 298.15 K, machine-learned potential, ±2 kJ/mol)**

ion formed: atom; deprotonation enthalpy (kJ/mol)
NC[N-]c1ccnnn1: N; 1436.9